# Computed conformers (isolated molecules, atoms numbered as in the SMILES, hydrogens last, ±0.1 kcal/mol)

## C=C[C@@H]([SiH3])OC/C=C\OC(F)(F)F

conformer: shape | ΔE (kcal/mol)
- 1: C1-C2-C3-Si4 107°; C2-C3-O5-C6 68°; C3-O5-C6-C7 -179°; O5-C6-C7-C8 -133°; C7-C8-O9-C10 171° | 0.00
- 2: C1-C2-C3-Si4 -113°; C2-C3-O5-C6 142°; C3-O5-C6-C7 -73°; O5-C6-C7-C8 119°; C7-C8-O9-C10 -166° | 0.51
- 3: C1-C2-C3-Si4 -112°; C2-C3-O5-C6 132°; C3-O5-C6-C7 -71°; O5-C6-C7-C8 119°; C7-C8-O9-C10 -177° | 0.60
- 4: C1-C2-C3-Si4 -112°; C2-C3-O5-C6 136°; C3-O5-C6-C7 -71°; O5-C6-C7-C8 123°; C7-C8-O9-C10 166° | 0.67

## O=C(O[C@@H]1C[C@@H]2CCCS[C@H]2[C@H](Br)C1)[C@]12CCN[C@@H]1CCOC2

- 1: O1-C2-O3-C4 2°; C2-O3-C4-C5 -83°; O1-C2-C15-C16 92°; O3 on C4 equatorial; C7 on C6 equatorial; S10 on C11 equatorial; Br13 on C12 equatorial; C5 on C6 equatorial; C12 on C11 equatorial; C2 on C15 axial; C16 on C15 equatorial; N18 on C19 equatorial; hydrogen bond N18-H···O1 2.27 Å | 0.00
- 2: O1-C2-O3-C4 4°; C2-O3-C4-C5 -159°; O1-C2-C15-C16 91°; O3 on C4 equatorial; C7 on C6 equatorial; S10 on C11 equatorial; Br13 on C12 equatorial; C5 on C6 equatorial; C12 on C11 equatorial; C2 on C15 axial; C16 on C15 equatorial; N18 on C19 equatorial; hydrogen bond N18-H···O1 2.26 Å | 0.05
- 3: O1-C2-O3-C4 -3°; C2-O3-C4-C5 -80°; O1-C2-C15-C16 -84°; O3 on C4 equatorial; C7 on C6 equatorial; S10 on C11 equatorial; Br13 on C12 equatorial; C5 on C6 equatorial; C12 on C11 equatorial; C2 on C15 axial; C16 on C15 equatorial; N18 on C19 equatorial | 1.71
- 4: O1-C2-O3-C4 -2°; C2-O3-C4-C5 -80°; O1-C2-C15-C16 -139° | 5.51